## Heats of reaction (calculated, gas phase, 298.15 K, from a machine-learned potential, ±0.8 kcal/mol)

reaction	type	ΔH (kcal/mol)
COc1cccc(C=C[SiH3])c1 + C -> C=C[SiH3] + COc1cccc(C)c1	exchange of groups with methane	8.3
COc1cccc(C=C[SiH3])c1 + O -> COc1cccc(C(O)C[SiH3])c1	addition of water to the C=C bond	-7.9
COc1cccc(C=C[SiH3])c1 + Cl -> COc1cccc(C(Cl)C[SiH3])c1	addition of hydrogen chloride to the C=C bond	-12.2
COc1cccc(C=C[SiH3])c1 + ClCl -> COc1cccc(C=C[SiH3])c1Cl + Cl	chlorination of the aromatic ring	-26.5
COc1cccc(C=C[SiH3])c1 + O[N+](=O)[O-] -> COc1cc(C=C[SiH3])ccc1[N+](=O)[O-] + O	nitration of the aromatic ring with nitric acid	-24.6
COc1cccc(C=C[SiH3])c1 + [H][H] -> COc1cccc(CC[SiH3])c1	hydrogenation of the C=C bond	-25.4
COc1cccc(C=C[SiH3])c1 + O -> COc1cccc(CC(O)[SiH3])c1	addition of water to the C=C bond	-2.8
COc1cccc(C=C[SiH3])c1 + BrBr -> COc1cccc(C(Br)C([SiH3])Br)c1	addition of bromine to the C=C bond	-23.9
CS(=O)(=O)C=Cc1ccccc1 + ClCl -> CS(=O)(=O)C=Cc1ccccc1Cl + Cl	chlorination of the aromatic ring	-28.1
CS(=O)(=O)C=Cc1ccccc1 + [H][H] -> CS(=O)(=O)CCc1ccccc1	hydrogenation of the C=C bond	-29.3
CS(=O)(=O)C=Cc1ccccc1 + ClCl -> CS(=O)(=O)C=Cc1cccc(Cl)c1 + Cl	chlorination of the aromatic ring	-28.9
CS(=O)(=O)C=Cc1ccccc1 + O[N+](=O)[O-] -> CS(=O)(=O)C=Cc1ccc([N+](=O)[O-])cc1 + O	nitration of the aromatic ring with nitric acid	-29.2
CS(=O)(=O)C=Cc1ccccc1 + BrBr -> CS(=O)(=O)C(Br)C(Br)c1ccccc1	addition of bromine to the C=C bond	-21.3
CS(=O)(=O)C=Cc1ccccc1 + O -> CS(=O)(=O)CC(O)c1ccccc1	addition of water to the C=C bond	-10.9
CS(=O)(=O)C=Cc1ccccc1 + Cl -> CS(=O)(=O)CC(Cl)c1ccccc1	addition of hydrogen chloride to the C=C bond	-13.4
CS(=O)(=O)C=Cc1ccccc1 + O -> CS(=O)(=O)C(O)Cc1ccccc1	addition of water to the C=C bond	-10.0
CS(=O)(=O)c1cccc(C=CCC#N)c1 + BrBr -> CS(=O)(=O)c1cccc(C(Br)C(Br)CC#N)c1	addition of bromine to the C=C bond	-23.5
CS(=O)(=O)c1cccc(C=CCC#N)c1 + Cl -> CS(=O)(=O)c1cccc(CC(Cl)CC#N)c1	addition of hydrogen chloride to the C=C bond	-12.9
CS(=O)(=O)c1cccc(C=CCC#N)c1 + ClCl -> CS(=O)(=O)c1cccc(C=CC(Cl)C#N)c1 + Cl	chlorination of a saturated carbon	-22.8
CS(=O)(=O)c1cccc(C=CCC#N)c1 + Br -> CS(=O)(=O)c1cccc(CC(Br)CC#N)c1	addition of hydrogen bromide to the C=C bond	-15.1
CS(=O)(=O)c1cccc(C=CCC#N)c1 + ClCl -> CS(=O)(=O)c1cccc(C=CCC#N)c1Cl + Cl	chlorination of the aromatic ring	-23.8
CS(=O)(=O)c1cccc(C=CCC#N)c1 + ClCl -> N#CCC=Cc1cccc(S(=O)(=O)CCl)c1 + Cl	chlorination of a saturated carbon	-23.0
CS(=O)(=O)c1cccc(C=CCC#N)c1 + O -> CS(=O)(=O)c1cccc(CC(O)CC#N)c1	addition of water to the C=C bond	-10.2
CS(=O)(=O)c1cccc(C=CCC#N)c1 + Br -> CS(=O)(=O)c1cccc(C(Br)CCC#N)c1	addition of hydrogen bromide to the C=C bond	-15.4
CS(=O)C=Cc1cccc(S)c1 + ClCl -> CS(=O)C=Cc1cc(S)ccc1Cl + Cl	chlorination of the aromatic ring	-27.8
CS(=O)C=Cc1cccc(S)c1 + Br -> CS(=O)CC(Br)c1cccc(S)c1	addition of hydrogen bromide to the C=C bond	-14.7
CS(=O)C=Cc1cccc(S)c1 + Cl -> CS(=O)CC(Cl)c1cccc(S)c1	addition of hydrogen chloride to the C=C bond	-12.4
CS(=O)C=Cc1cccc(S)c1 + ClCl -> O=S(C=Cc1cccc(S)c1)CCl + Cl	chlorination of a saturated carbon	-25.1
CS(=O)C=Cc1cccc(S)c1 + O -> CS(=O)C(O)Cc1cccc(S)c1	addition of water to the C=C bond	-11.7
CS(=O)C=Cc1cccc(S)c1 + ClCl -> CS(=O)C=Cc1cccc(S)c1Cl + Cl	chlorination of the aromatic ring	-27.9
CS(=O)C=Cc1cccc(S)c1 + O[N+](=O)[O-] -> CS(=O)C=Cc1cc(S)cc([N+](=O)[O-])c1 + O	nitration of the aromatic ring with nitric acid	-29.6
CS(=O)C=Cc1cccc(S)c1 + [H][H] -> CS(=O)CCc1cccc(S)c1	hydrogenation of the C=C bond	-28.1
CSC=Cc1cccc(-c2ccc(C#N)cc2)c1 + O -> CSCC(O)c1cccc(-c2ccc(C#N)cc2)c1	addition of water to the C=C bond	-8.1
CSC=Cc1cccc(-c2ccc(C#N)cc2)c1 + O[N+](=O)[O-] -> CSC=Cc1cc(-c2ccc(C#N)cc2)cc([N+](=O)[O-])c1 + O	nitration of the aromatic ring with nitric acid	-29.6
CSC=Cc1cccc(-c2ccc(C#N)cc2)c1 + C=CC=C -> CSC1CC=CCC1c1cccc(-c2ccc(C#N)cc2)c1	Diels-Alder reaction with 1,3-butadiene	-35.9
CSC=Cc1cccc(-c2ccc(C#N)cc2)c1 + BrBr -> CSC(Br)C(Br)c1cccc(-c2ccc(C#N)cc2)c1	addition of bromine to the C=C bond	-22.7
CSC=Cc1cccc(-c2ccc(C#N)cc2)c1 + ClCl -> N#Cc1ccc(-c2cccc(C=CSCCl)c2)cc1 + Cl	chlorination of a saturated carbon	-26.4
CSC=Cc1cccc(-c2ccc(C#N)cc2)c1 + ClCl -> CSC=Cc1cccc(-c2ccc(C#N)cc2)c1Cl + Cl	chlorination of the aromatic ring	-26.3
CSC=Cc1cccc(-c2ccc(C#N)cc2)c1 + O[N+](=O)[O-] -> CSC=Cc1cc(-c2ccc(C#N)cc2)ccc1[N+](=O)[O-] + O	nitration of the aromatic ring with nitric acid	-25.6
CSC=Cc1cccc(-c2ccc(C#N)cc2)c1 + O -> CSC=Cc1cccc(-c2ccc(C(N)=O)cc2)c1	addition of water to the C≡N bond	-17.0
CSC=Cc1ccccc1 + [H][H] -> CSCCc1ccccc1	hydrogenation of the C=C bond	-25.9
CSC=Cc1ccccc1 + ClCl -> CSC=Cc1cccc(Cl)c1 + Cl	chlorination of the aromatic ring	-29.6
CSC=Cc1ccccc1 + BrBr -> CSC(Br)C(Br)c1ccccc1	addition of bromine to the C=C bond	-22.8
CSC=Cc1ccccc1 + O -> CSC(O)Cc1ccccc1	addition of water to the C=C bond	-9.3
CSC=Cc1ccccc1 + ClCl -> ClCSC=Cc1ccccc1 + Cl	chlorination of a saturated carbon	-26.9
CSC=Cc1ccccc1 + Cl -> CSCC(Cl)c1ccccc1	addition of hydrogen chloride to the C=C bond	-12.1
CSC=Cc1ccccc1 + C=CC=C -> CSC1CC=CCC1c1ccccc1	Diels-Alder reaction with 1,3-butadiene	-36.8
CSc1cccc(C=CCC#N)c1 + [H][H] -> CSc1cccc(CCCC#N)c1	hydrogenation of the C=C bond	-29.2
CSc1cccc(C=CCC#N)c1 + Cl -> CSc1cccc(CC(Cl)CC#N)c1	addition of hydrogen chloride to the C=C bond	-14.6
CSc1cccc(C=CCC#N)c1 + ClCl -> CSc1cc(C=CCC#N)ccc1Cl + Cl	chlorination of the aromatic ring	-27.6
CSc1cccc(C=CCC#N)c1 + O[N+](=O)[O-] -> CSc1cccc(C=CCC#N)c1[N+](=O)[O-] + O	nitration of the aromatic ring with nitric acid	-23.2
CSc1cccc(C=CCC#N)c1 + OO -> CS(=O)c1cccc(C=CCC#N)c1 + O	oxidation of the sulfur atom with hydrogen peroxide	-51.1
CSc1cccc(C=CCC#N)c1 + O -> CSc1cccc(C=CCC(N)=O)c1	addition of water to the C≡N bond	-18.0
CSc1cccc(C=CCC#N)c1 + O[N+](=O)[O-] -> CSc1cc(C=CCC#N)cc([N+](=O)[O-])c1 + O	nitration of the aromatic ring with nitric acid	-30.1
CSc1cccc(C=CCC#N)c1 + C -> C#N + CCC=Cc1cccc(SC)c1	exchange of groups with methane	9.1
CSc1cccc(C=CCC(C)=O)c1 + O[N+](=O)[O-] -> CSc1cc(C=CCC(C)=O)cc([N+](=O)[O-])c1 + O	nitration of the aromatic ring with nitric acid	-30.7
CSc1cccc(C=CCC(C)=O)c1 + C -> C=Cc1cccc(SC)c1 + CCC(C)=O	exchange of groups with methane	4.3
CSc1cccc(C=CCC(C)=O)c1 + BrBr -> CSc1cccc(C(Br)C(Br)CC(C)=O)c1	addition of bromine to the C=C bond	-26.6
CSc1cccc(C=CCC(C)=O)c1 + OO -> CC(=O)CC=Cc1cccc(S(C)=O)c1 + O	oxidation of the sulfur atom with hydrogen peroxide	-50.9
CSc1cccc(C=CCC(C)=O)c1 + CO -> COC(C)(O)CC=Cc1cccc(SC)c1	addition of methanol to the carbonyl group	-10.8
CSc1cccc(C=CCC(C)=O)c1 + C -> CC + CSc1cccc(C=CCC=O)c1	exchange of groups with methane	9.9
CSc1cccc(C=CCC(C)=O)c1 + O[N+](=O)[O-] -> CSc1cc(C=CCC(C)=O)ccc1[N+](=O)[O-] + O	nitration of the aromatic ring with nitric acid	-25.4
CSc1cccc(C=CCC(C)=O)c1 + CN -> CN=C(C)CC=Cc1cccc(SC)c1 + O	imine formation with methylamine	-0.4
CSc1cccc(C=CCc2ccccc2)c1 + Cl -> CSc1cccc(C(Cl)CCc2ccccc2)c1	addition of hydrogen chloride to the C=C bond	-13.5
CSc1cccc(C=CCc2ccccc2)c1 + OO -> CS(=O)c1cccc(C=CCc2ccccc2)c1 + O	oxidation of the sulfur atom with hydrogen peroxide	-51.1
CSc1cccc(C=CCc2ccccc2)c1 + ClCl -> CSc1cccc(C=CCc2cccc(Cl)c2)c1 + Cl	chlorination of the aromatic ring	-29.4
CSc1cccc(C=CCc2ccccc2)c1 + Cl -> CSc1cccc(CC(Cl)Cc2ccccc2)c1	addition of hydrogen chloride to the C=C bond	-13.8
CSc1cccc(C=CCc2ccccc2)c1 + O[N+](=O)[O-] -> CSc1cccc(C=CCc2ccc([N+](=O)[O-])cc2)c1 + O	nitration of the aromatic ring with nitric acid	-30.7
CSc1cccc(C=CCc2ccccc2)c1 + Br -> CSc1cccc(C(Br)CCc2ccccc2)c1	addition of hydrogen bromide to the C=C bond	-16.3
CSc1cccc(C=CCc2ccccc2)c1 + C=CC=C -> CSc1cccc(C2CC=CCC2Cc2ccccc2)c1	Diels-Alder reaction with 1,3-butadiene	-38.1
CSc1cccc(C=CCc2ccccc2)c1 + O -> CSc1cccc(C(O)CCc2ccccc2)c1	addition of water to the C=C bond	-8.6
CSc1cccc(C=COC(C)=O)c1 + [H][H] -> CSc1cccc(CCOC(C)=O)c1	hydrogenation of the C=C bond	-27.3
CSc1cccc(C=COC(C)=O)c1 + Br -> CSc1cccc(C(Br)COC(C)=O)c1	addition of hydrogen bromide to the C=C bond	-15.2
CSc1cccc(C=COC(C)=O)c1 + ClCl -> CSc1cc(Cl)cc(C=COC(C)=O)c1 + Cl	chlorination of the aromatic ring	-29.1
CSc1cccc(C=COC(C)=O)c1 + ClCl -> CSc1cccc(C=COC(C)=O)c1Cl + Cl	chlorination of the aromatic ring	-26.6
CSc1cccc(C=COC(C)=O)c1 + ClCl -> CC(=O)OC=Cc1cccc(SCCl)c1 + Cl	chlorination of a saturated carbon	-26.1
CSc1cccc(C=COC(C)=O)c1 + ClCl -> CSc1cccc(C=COC(=O)CCl)c1 + Cl	chlorination of a saturated carbon	-22.2
CSc1cccc(C=COC(C)=O)c1 + C=CC=C -> CSc1cccc(C2CC=CCC2OC(C)=O)c1	Diels-Alder reaction with 1,3-butadiene	-41.4
CSc1cccc(C=COC(C)=O)c1 + C -> CC + CSc1cccc(C=COC=O)c1	exchange of groups with methane	11.8
Cc1ccc(-c2cccc(C=CBr)c2)cc1 + C -> C=CBr + Cc1ccc(-c2cccc(C)c2)cc1	exchange of groups with methane	6.6
Cc1ccc(-c2cccc(C=CBr)c2)cc1 + [H][H] -> Cc1ccc(-c2cccc(CCBr)c2)cc1	hydrogenation of the C=C bond	-29.3
Cc1ccc(-c2cccc(C=CBr)c2)cc1 + ClCl -> Cc1ccc(-c2cccc(C=CBr)c2)c(Cl)c1 + Cl	chlorination of the aromatic ring	-28.1
Cc1ccc(-c2cccc(C=CBr)c2)cc1 + O -> Cc1ccc(-c2cccc(CC(O)Br)c2)cc1	addition of water to the C=C bond	-13.1
Cc1ccc(-c2cccc(C=CBr)c2)cc1 + C=CC=C -> Cc1ccc(-c2cccc(C3CC=CCC3Br)c2)cc1	Diels-Alder reaction with 1,3-butadiene	-40.9
Cc1ccc(-c2cccc(C=CBr)c2)cc1 + BrBr -> Cc1ccc(-c2cccc(C(Br)C(Br)Br)c2)cc1	addition of bromine to the C=C bond	-22.2
Cc1ccc(-c2cccc(C=CBr)c2)cc1 + O[N+](=O)[O-] -> Cc1ccc(-c2cc(C=CBr)ccc2[N+](=O)[O-])cc1 + O	nitration of the aromatic ring with nitric acid	-25.8
Cc1ccc(-c2cccc(C=CBr)c2)cc1 + O -> Cc1ccc(-c2cccc(C(O)CBr)c2)cc1	addition of water to the C=C bond	-11.2
Cc1ccc(C=Cc2ccccc2)cc1 + O -> Cc1ccc(C(O)Cc2ccccc2)cc1	addition of water to the C=C bond	-6.0
Cc1ccc(C=Cc2ccccc2)cc1 + O -> Cc1ccc(CC(O)c2ccccc2)cc1	addition of water to the C=C bond	-5.9
Cc1ccc(C=Cc2ccccc2)cc1 + C=CC=C -> Cc1ccc(C2CC=CCC2c2ccccc2)cc1	Diels-Alder reaction with 1,3-butadiene	-34.6
Cc1ccc(C=Cc2ccccc2)cc1 + O[N+](=O)[O-] -> Cc1ccc(C=Cc2cccc([N+](=O)[O-])c2)cc1 + O	nitration of the aromatic ring with nitric acid	-30.8
Cc1ccc(C=Cc2ccccc2)cc1 + Br -> Cc1ccc(C(Br)Cc2ccccc2)cc1	addition of hydrogen bromide to the C=C bond	-12.7
Cc1ccc(C=Cc2ccccc2)cc1 + Cl -> Cc1ccc(CC(Cl)c2ccccc2)cc1	addition of hydrogen chloride to the C=C bond	-10.3
Cc1ccc(C=Cc2ccccc2)cc1 + [H][H] -> Cc1ccc(CCc2ccccc2)cc1	hydrogenation of the C=C bond	-24.2
Cc1ccc(C=Cc2ccccc2)cc1 + Cl -> Cc1ccc(C(Cl)Cc2ccccc2)cc1	addition of hydrogen chloride to the C=C bond	-10.4